Calculated positions (Å), molecules relaxed and distorted. Atoms in the order of the SMILES, hydrogens last

CC#CC[C@H](OC(C)=O)c1ccc(F)cc1

0.560 eV higher:
Positions:
C1 -0.272 1.722 4.202
C2 -0.229 0.659 3.278
C3 -0.176 -0.250 2.449
C4 -0.142 -1.318 1.412
C5 -0.632 -0.816 0.090
O6 -0.597 -1.968 -0.754
C7 -1.387 -1.863 -1.884
C8 -1.227 -3.087 -2.748
O9 -2.153 -0.905 -2.097
C10 0.197 0.259 -0.478
C11 -0.247 1.607 -0.607
C12 0.521 2.587 -1.122
C13 1.836 2.290 -1.459
F14 2.638 3.313 -1.949
C15 2.358 1.035 -1.328
C16 1.525 0.018 -0.813
H17 -1.217 1.622 4.857
H18 -0.236 2.672 3.709
H19 0.533 1.663 4.891
H20 -0.808 -2.140 1.720
H21 0.833 -1.733 1.336
H22 -1.649 -0.436 0.198
H23 -0.249 -3.068 -3.215
H24 -1.308 -4.032 -2.157
H25 -1.972 -3.072 -3.487
H26 -1.320 1.784 -0.368
H27 0.170 3.575 -1.229
H28 3.391 0.847 -1.608
H29 1.932 -0.976 -0.727

Relaxed:
Positions:
C1 -0.291 1.711 4.228
C2 -0.250 0.625 3.253
C3 -0.206 -0.273 2.450
C4 -0.166 -1.323 1.436
C5 -0.643 -0.804 0.083
O6 -0.620 -1.957 -0.784
C7 -1.409 -1.875 -1.878
C8 -1.240 -3.084 -2.748
O9 -2.136 -0.945 -2.105
C10 0.226 0.290 -0.476
C11 -0.275 1.577 -0.631
C12 0.529 2.600 -1.121
C13 1.836 2.304 -1.458
F14 2.620 3.283 -1.939
C15 2.367 1.033 -1.324
C16 1.550 0.026 -0.827
H17 -1.193 1.654 4.833
H18 -0.278 2.676 3.727
H19 0.569 1.663 4.894
H20 -0.804 -2.158 1.729
H21 0.849 -1.709 1.334
H22 -1.668 -0.448 0.161
H23 -0.251 -3.056 -3.202
H24 -1.307 -3.990 -2.152
H25 -1.998 -3.079 -3.523
H26 -1.306 1.781 -0.379
H27 0.156 3.604 -1.253
H28 3.392 0.848 -1.605
H29 1.944 -0.975 -0.723

CC(=O)O[C@H](C)N(C)C

0.236 eV higher:
Positions:
C1 0.141 2.914 -1.123
C2 0.520 1.470 -1.285
O3 1.269 1.043 -2.130
O4 -0.083 0.707 -0.363
C5 0.238 -0.732 -0.388
C6 -0.655 -1.367 -1.471
N7 0.144 -1.252 0.932
C8 1.156 -0.699 1.815
C9 -1.175 -1.170 1.540
H10 0.460 3.265 -0.144
H11 0.614 3.501 -1.902
H12 -0.940 3.018 -1.176
H13 1.273 -0.808 -0.713
H14 -0.518 -2.473 -1.371
H15 -1.719 -1.181 -1.183
H16 -0.436 -1.023 -2.386
H17 0.983 0.359 2.044
H18 1.159 -1.258 2.749
H19 2.137 -0.797 1.352
H20 -1.147 -1.692 2.495
H21 -1.915 -1.660 0.913
H22 -1.492 -0.136 1.720

Relaxed:
Positions:
C1 0.141 2.914 -1.123
C2 0.520 1.470 -1.285
O3 1.269 1.043 -2.130
O4 -0.083 0.707 -0.363
C5 0.238 -0.732 -0.388
C6 -0.674 -1.396 -1.392
N7 0.144 -1.252 0.932
C8 1.156 -0.699 1.815
C9 -1.175 -1.170 1.540
H10 0.460 3.265 -0.144
H11 0.614 3.501 -1.902
H12 -0.940 3.018 -1.176
H13 1.273 -0.808 -0.713
H14 -0.518 -2.473 -1.371
H15 -1.719 -1.181 -1.183
H16 -0.436 -1.023 -2.386
H17 0.983 0.359 2.044
H18 1.159 -1.258 2.749
H19 2.137 -0.797 1.352
H20 -1.147 -1.692 2.495
H21 -1.915 -1.660 0.913
H22 -1.492 -0.136 1.720

COc1ccc(/C=C/[C@H]2C[C@@H]2[SiH3])cc1

1.161 eV higher:
Positions:
C1 -5.637 0.809 -0.848
O2 -4.659 0.867 -1.867
C3 -3.365 0.674 -1.491
C4 -2.953 0.418 -0.185
C5 -1.601 0.234 0.087
C6 -0.635 0.303 -0.916
C7 0.798 0.128 -0.671
C8 1.407 0.066 0.521
C9 2.857 -0.114 0.690
C10 3.672 0.407 1.723
C11 3.358 -0.976 1.843
Si12 4.803 -2.089 1.556
C13 -1.078 0.552 -2.222
C14 -2.418 0.738 -2.511
H15 -5.465 1.578 -0.092
H16 -5.653 -0.171 -0.369
H17 -6.588 0.988 -1.337
H18 -3.666 0.354 0.622
H19 -1.307 0.023 1.107
H20 1.416 0.056 -1.561
H21 0.830 0.153 1.437
H22 3.423 -0.169 -0.232
H23 2.938 1.094 2.542
H24 4.544 0.913 1.702
H25 2.571 -1.342 2.492
H26 4.386 -3.359 0.929
H27 5.734 -1.387 0.645
H28 5.512 -2.400 2.814
H29 -0.352 0.605 -3.024
H30 -2.752 0.932 -3.520

Relaxed:
Positions:
C1 -5.637 0.809 -0.848
O2 -4.659 0.867 -1.867
C3 -3.365 0.674 -1.491
C4 -2.953 0.418 -0.185
C5 -1.601 0.234 0.087
C6 -0.635 0.303 -0.916
C7 0.798 0.128 -0.671
C8 1.407 0.066 0.521
C9 2.857 -0.114 0.690
C10 3.549 0.521 1.860
C11 3.358 -0.976 1.843
Si12 4.803 -2.089 1.556
C13 -1.078 0.552 -2.222
C14 -2.418 0.738 -2.511
H15 -5.465 1.578 -0.092
H16 -5.653 -0.171 -0.369
H17 -6.588 0.988 -1.337
H18 -3.666 0.354 0.622
H19 -1.307 0.023 1.107
H20 1.416 0.056 -1.561
H21 0.830 0.153 1.437
H22 3.423 -0.169 -0.232
H23 2.938 1.094 2.542
H24 4.544 0.913 1.702
H25 2.571 -1.342 2.492
H26 4.386 -3.359 0.929
H27 5.734 -1.387 0.645
H28 5.512 -2.400 2.814
H29 -0.352 0.605 -3.024
H30 -2.752 0.932 -3.520

N=C(Cc1ccc(N)cc1)c1ccccc1

Relaxed:
Positions:
N1 0.715 1.514 0.058
C2 0.070 0.658 0.750
C3 -0.368 -0.706 0.237
C4 0.000 -0.964 -1.194
C5 -0.839 -0.569 -2.236
C6 -0.483 -0.764 -3.563
C7 0.736 -1.361 -3.887
N8 1.073 -1.612 -5.220
C9 1.581 -1.763 -2.852
C10 1.214 -1.563 -1.528
C11 -0.290 1.006 2.154
C12 -0.911 0.089 3.002
C13 -1.233 0.440 4.311
C14 -0.943 1.713 4.783
C15 -0.325 2.635 3.940
C16 0.000 2.286 2.640
H17 0.887 1.146 -0.878
H18 -1.451 -0.785 0.367
H19 0.074 -1.471 0.879
H20 -1.787 -0.100 -2.004
H21 -1.156 -0.459 -4.353
H22 0.638 -0.987 -5.878
H23 2.062 -1.685 -5.388
H24 2.525 -2.238 -3.085
H25 1.887 -1.876 -0.740
H26 -1.148 -0.907 2.655
H27 -1.712 -0.283 4.956
H28 -1.197 1.986 5.797
H29 -0.098 3.628 4.302
H30 0.480 2.990 1.975

1.804 eV higher:
Positions:
N1 0.684 1.549 0.039
C2 0.022 0.645 0.756
C3 -0.388 -0.705 0.226
C4 -0.040 -0.935 -1.224
C5 -0.851 -0.515 -2.177
C6 -0.506 -0.789 -3.589
C7 0.736 -1.397 -3.936
N8 1.094 -1.628 -5.250
C9 1.600 -1.812 -2.875
C10 1.192 -1.558 -1.490
C11 -0.339 1.035 2.150
C12 -0.924 0.125 3.080
C13 -1.180 0.459 4.338
C14 -0.912 1.680 4.798
C15 -0.406 2.663 3.984
C16 0.028 2.320 2.653
H17 0.918 1.111 -0.923
H18 -1.436 -0.719 0.354
H19 0.106 -1.434 0.971
H20 -1.756 -0.063 -2.032
H21 -1.207 -0.469 -4.361
H22 0.622 -1.024 -5.860
H23 2.084 -1.712 -5.403
H24 2.547 -2.219 -3.123
H25 1.858 -1.847 -0.712
H26 -1.156 -0.981 2.572
H27 -1.738 -0.264 4.984
H28 -1.171 2.003 5.799
H29 -0.112 3.611 4.260
H30 0.487 3.024 1.961

C[S@](=O)[C@H]1COC(=O)[C@H]1CO

1.090 eV higher:
Positions:
C1 1.011 -1.630 -2.186
S2 -0.292 -1.492 -0.878
O3 -1.405 -0.769 -1.525
C4 0.658 -0.277 0.066
C5 0.934 1.124 -0.503
O6 1.015 2.000 0.584
C7 0.396 1.427 1.703
O8 0.391 2.071 2.753
C9 -0.065 0.048 1.466
C10 -1.621 0.007 1.386
O11 -2.138 0.962 0.494
H12 1.888 -1.935 -1.775
H13 0.541 -2.254 -2.947
H14 1.077 -0.658 -2.685
H15 1.516 -0.815 0.446
H16 0.022 1.359 -1.113
H17 1.881 1.120 -1.026
H18 0.225 -0.562 2.346
H19 -1.989 -0.964 1.312
H20 -1.895 0.407 2.470
H21 -2.121 0.557 -0.304

Relaxed:
Positions:
C1 0.964 -1.557 -2.214
S2 -0.266 -1.461 -0.910
O3 -1.427 -0.742 -1.508
C4 0.635 -0.295 0.147
C5 0.884 1.076 -0.483
O6 0.990 1.982 0.619
C7 0.428 1.458 1.736
O8 0.354 2.061 2.763
C9 -0.070 0.046 1.464
C10 -1.603 0.073 1.447
O11 -2.113 1.001 0.521
H12 1.899 -1.940 -1.810
H13 0.568 -2.247 -2.954
H14 1.093 -0.573 -2.660
H15 1.581 -0.797 0.361
H16 0.052 1.378 -1.117
H17 1.818 1.129 -1.037
H18 0.255 -0.601 2.278
H19 -1.988 -0.933 1.260
H20 -1.933 0.383 2.438
H21 -2.115 0.558 -0.340

CC(C)[C@H](C=O)/C=C\[S@](C)=O

0.340 eV higher:
Positions:
C1 1.898 1.674 -0.397
C2 0.459 1.530 0.086
C3 -0.492 1.332 -1.087
C4 0.297 0.398 1.133
C5 1.085 0.774 2.362
O6 1.963 0.112 2.860
C7 0.720 -0.945 0.624
C8 -0.057 -1.966 0.255
S9 -1.821 -2.103 0.382
C10 -2.110 -2.355 -1.376
O11 -2.429 -0.796 0.727
H12 2.213 0.787 -0.946
H13 2.596 1.824 0.428
H14 1.985 2.526 -1.071
H15 0.174 2.454 0.600
H16 -1.515 1.185 -0.746
H17 -0.198 0.456 -1.666
H18 -0.458 2.196 -1.751
H19 -0.756 0.381 1.418
H20 0.839 1.635 2.743
H21 1.789 -1.106 0.562
H22 0.386 -2.900 -0.076
H23 -1.774 -1.472 -1.913
H24 -3.182 -2.493 -1.496
H25 -1.579 -3.246 -1.707

Relaxed:
Positions:
C1 1.898 1.674 -0.397
C2 0.459 1.530 0.086
C3 -0.492 1.332 -1.087
C4 0.297 0.398 1.133
C5 1.085 0.774 2.362
O6 1.963 0.112 2.860
C7 0.720 -0.945 0.624
C8 -0.057 -1.966 0.255
S9 -1.821 -2.103 0.382
C10 -2.110 -2.355 -1.376
O11 -2.429 -0.796 0.727
H12 2.213 0.787 -0.946
H13 2.596 1.824 0.428
H14 1.985 2.526 -1.071
H15 0.174 2.454 0.600
H16 -1.515 1.185 -0.746
H17 -0.198 0.456 -1.666
H18 -0.458 2.196 -1.751
H19 -0.756 0.381 1.418
H20 0.805 1.752 2.796
H21 1.789 -1.106 0.562
H22 0.386 -2.900 -0.076
H23 -1.774 -1.472 -1.913
H24 -3.182 -2.493 -1.496
H25 -1.579 -3.246 -1.707